# Geometry, calculated (gas phase, Å, at the energy minimum)

## N#C[C@@H](CN)NC(=O)c1ccccc1, C10H11N3O

Rotational constants (GHz): 1.453, 0.343, 0.326

25
N#C[C@@H](CN)NC(=O)c1ccccc1
H -2.683 -0.501 1.485
N -0.757 -4.328 0.376
H -1.696 -1.106 3.480
C 0.661 0.915 -1.029
N -0.470 -0.929 0.057
C 0.495 2.048 -1.824
H 0.062 -0.715 0.885
H -3.141 -2.199 1.682
H -2.249 -1.706 -0.594
C 2.839 1.712 -0.364
C -0.453 -0.080 -1.012
H 3.755 1.572 0.192
H 1.353 3.896 -2.486
C 2.661 2.849 -1.143
C -2.296 -1.516 1.566
N -1.330 -1.562 2.657
H 3.436 3.601 -1.186
O -1.291 -0.129 -1.897
H 2.004 -0.148 0.282
H -0.417 2.148 -2.394
C 1.841 0.746 -0.304
C -1.110 -3.231 0.281
H -1.126 -2.521 2.911
C -1.576 -1.831 0.253
C 1.489 3.015 -1.875

## N#C[C@@H](O)NC(=O)c1ccccc1, C9H8N2O2

Rotational constants (GHz): 1.980, 0.407, 0.348

21
N#C[C@@H](O)NC(=O)c1ccccc1
H -2.617 0.451 -0.074
H 0.641 -2.665 2.006
C -1.826 0.747 -0.747
H 1.053 1.715 -3.135
N 0.938 -0.882 1.039
C 1.103 -1.700 2.218
N 3.681 -2.049 2.579
H 1.632 -0.180 0.847
O -1.279 -1.241 1.180
C 0.250 1.452 -2.462
C 0.493 0.591 -1.399
H -3.058 2.005 -1.967
C -1.027 1.965 -2.663
C 2.544 -1.899 2.443
C -0.544 0.241 -0.535
H 1.482 0.172 -1.271
H -1.214 2.635 -3.491
O 0.559 -1.138 3.378
C -2.065 1.610 -1.806
C -0.350 -0.677 0.619
H -0.396 -1.153 3.239